**Reaction enthalpies from bond strengths, computed (isolated molecules, 298.15 K, bond dissociation enthalpies in kJ/mol, ±2 kJ/mol)**

O=[N+]([O-])N1CCCC1 + hydrogen bromide, Br → BrN1CCCC1 + O=[NH+][O-]: ΔH 78 kJ/mol
  broken: N-N in O=[N+]([O-])N1CCCC1 196, Br-H in hydrogen bromide, Br 365
  formed: N-Br in BrN1CCCC1 189, N-H in O=[NH+][O-] 294